**Conformers (calculated, gas phase, atoms numbered as in the SMILES, hydrogens last, ±0.4 kJ/mol)**

FC(F)(F)c1ccc(/C=C/CCl)cc1:

conformer: shape, ΔE (kJ/mol)
1: F1-C2-C5-C6 144°; C7-C8-C9-C10 -13°; C9-C10-C11-Cl12 117°, 0.00
2: F1-C2-C5-C6 -160°; C7-C8-C9-C10 163°; C9-C10-C11-Cl12 -1°, 2.60

FC(F)/C=C/C1CC1:

1: F1-C2-C4-C5 -120°; C4-C5-C6-C7 -85°, 0.00
2: F1-C2-C4-C5 -122°; C4-C5-C6-C7 -35°, 1.06
3: F1-C2-C4-C5 7°; C4-C5-C6-C7 -86°, 3.98
4: F1-C2-C4-C5 -124°; C4-C5-C6-C7 -35°, 5.06

FC(F)/C=C\C1CC1:

1: F1-C2-C4-C5 -122°; C4-C5-C6-C7 -145°, 0.00
2: F1-C2-C4-C5 -134°; C4-C5-C6-C7 -46°, 7.05
3: F1-C2-C4-C5 -121°; C4-C5-C6-C7 36°, 14.70